## Conformers of CN/C=C/[C@@H]1[C@@H](Br)C[C@H]1C#Cc1cn[nH]n1 (computed, isolated molecules, atoms numbered as in the SMILES, hydrogens last, ±0.4 kJ/mol)

conformer,shape,ΔE (kJ/mol)
1,C1-N2-C3-C4 -12°; C3-C4-C5-C6 -130°,0.0
2,C1-N2-C3-C4 -12°; C3-C4-C5-C6 -130°,0.1
3,C1-N2-C3-C4 12°; C3-C4-C5-C6 -128°,0.1
4,C1-N2-C3-C4 -12°; C3-C4-C5-C6 -132°,0.2